Computed reaction enthalpies from bond strengths (gas phase, 298.15 K, bond dissociation enthalpies in kJ/mol, ±1.6 kJ/mol):

CCC + O -> CCO + C
Broken: C-C in CCC 372, O-H in O 496
Formed: C-O in CCO 393, C-H in C 438
ΔH = 868 - 831 = 37 kJ/mol